**Enthalpies of isomers of C8H10O3S, computed (gas phase, 298.15 K, ±0.02 eV)**

| isomer | enthalpy above the lowest of these (eV) |
| --- | --- |
| COCOC(=S)Cc1ccco1 | 0.000 |
| C=CS(=O)(=O)CCc1ccco1 | 0.037 |
| CC#CCC(=S)OCC(=O)OC | 0.459 |